Calculated acidities (gas phase, 298.15 K, ±1.8 kJ/mol)

NN(N)C(=O)O:

ion formed: atom, deprotonation enthalpy (kJ/mol)
NN(N)C(=O)[O-]: O, 1419.7

OCCC(O)CBr:

[O-]C(CBr)CCO: O, 1463.2
[O-]CCC(O)CBr: O, 1485.6